Enthalpies of homolysis of CC(=O)OC1CCCC(O)C1 (computed, isolated molecules, 298.15 K, ±2 kJ/mol)

bond: radicals formed; enthalpy of homolysis (kJ/mol)
- C-C: [CH3] + O=[C]OC1CCCC(O)C1; 392.2
- C-O: C[C]=O + [O]C1CCCC(O)C1; 417.6
- C-O: CC([O])=O + OC1C[CH]CCC1; 378.6
- C-O: CC(=O)OC1C[CH]CCC1 + [OH]; 400.2
- C-H: [CH2]C(=O)OC1CCCC(O)C1 + [H]; 412.6
- C-H: CC(=O)O[C]1CCCC(O)C1 + [H]; 415.9
- C-H: CC(=O)OC1[CH]CCC(O)C1 + [H]; 419.7
- C-H: CC(=O)OC1C[CH]CC(O)C1 + [H]; 415.3
- C-H: CC(=O)OC1CC[CH]C(O)C1 + [H]; 419.1
- C-H: CC(=O)OC1CCC[C](O)C1 + [H]; 394.0
- O-H: CC(=O)OC1CCCC([O])C1 + [H]; 445.2
- C-H: CC(=O)OC1[CH]C(O)CCC1 + [H]; 423.0